Heats of reaction (computed, gas phase, 298.15 K, machine-learned potential, ±3 kJ/mol)

reaction	type	heat of reaction (kJ/mol)
O=C(C=CC(O)Br)c1ccc([N+](=O)[O-])cc1 + methanol, CO = COC(O)(C=CC(O)Br)c1ccc([N+](=O)[O-])cc1	addition of methanol to the carbonyl group	-30.9
O=[N+]([O-])C=CC1CCC1 + water, O = O=[N+]([O-])CC(O)C1CCC1	addition of water to the C=C bond	-49.6
C=CC(OC=CS)c1ccccc1 + chlorine, ClCl = C=CC(Cl)(OC=CS)c1ccccc1 + hydrogen chloride, Cl	chlorination of a saturated carbon	-128.2
Cc1ccc(C(=C=O)CCF)cc1 + chlorine, ClCl = Cc1ccc(C(=C=O)CCF)cc1Cl + hydrogen chloride, Cl	chlorination of the aromatic ring	-126.2
CC#CCCCOc1ccccc1 + nitric acid, O[N+](=O)[O-] = CC#CCCCOc1cccc([N+](=O)[O-])c1 + water, O	nitration of the aromatic ring with nitric acid	-131.1
COC(=O)COC(=O)C=CC(=O)O + water, O = COC(=O)COC(=O)C(O)CC(=O)O	addition of water to the C=C bond	-48.1
Oc1cc(C(F)(F)F)ccn1 + methane, C = Cc1ccnc(O)c1 + fluoroform, FC(F)F	exchange of groups with methane	11.5
C=CC=CC=CCc1ccccc1 + chlorine, ClCl = C=CC=CC=CCc1cccc(Cl)c1 + hydrogen chloride, Cl	chlorination of the aromatic ring	-122.8